# Computed vibrations (isolated molecules, harmonic)

## C#C[C@H]1C[C@H]1/C=C\O, C7H8O

Harmonic vibrations (cm^-1): 51, 116, 163, 203, 281, 322, 452, 509, 533, 613, 627, 660, 698, 747, 781, 837, 892, 948, 955, 1008, 1060, 1086, 1116, 1134, 1159, 1217, 1236, 1352, 1373, 1394, 1448, 1490, 1709, 2178, 3138, 3144, 3181, 3196, 3226, 3242, 3465, 3795
Zero-point energy: 81.1 kcal/mol
Entropy at 298.15 K (vibrations below 60 cm^-1 counted as 60): 370.4 J/(mol K)
Rotational constants (GHz): 3.924, 1.323, 1.140

## C#C[C@H]1C[C@@H]1/C=C/O, C7H8O

Harmonic vibrations (cm^-1): 69, 105, 168, 192, 233, 367, 401, 441, 467, 511, 610, 621, 662, 795, 820, 878, 905, 930, 967, 1070, 1078, 1084, 1109, 1138, 1163, 1234, 1260, 1331, 1339, 1400, 1436, 1498, 1724, 2174, 3135, 3155, 3158, 3178, 3214, 3251, 3465, 3826
Zero-point energy: 80.9 kcal/mol
Entropy at 298.15 K (vibrations below 60 cm^-1 counted as 60): 373.9 J/(mol K)
Rotational constants (GHz): 8.452, 0.842, 0.804

## C#C[C@H]1C[C@@H]1/C=C\O, C7H8O

Harmonic vibrations (cm^-1): 69, 88, 155, 208, 283, 331, 477, 484, 511, 565, 619, 664, 713, 741, 815, 823, 911, 957, 960, 1037, 1074, 1088, 1112, 1132, 1157, 1224, 1233, 1324, 1358, 1398, 1452, 1495, 1704, 2174, 3142, 3151, 3172, 3191, 3224, 3249, 3465, 3783
Zero-point energy: 81.1 kcal/mol
Entropy at 298.15 K (vibrations below 60 cm^-1 counted as 60): 372.2 J/(mol K)
Rotational constants (GHz): 3.421, 1.447, 1.082